Enthalpies of isomers, computed (isolated molecules, 298.15 K)

C12H11FO2 (±0.03 eV)

isomer: ΔH relative to the lowest isomer listed (eV)
C=C/C=C(\Oc1ccccc1)C(=O)CF: 1.393
C=C/C=C(\CO)C(=O)c1ccc(F)cc1: 0.911
C=C/C=C(/C(=O)OC)c1ccc(F)cc1: 0.506
C=C(C)C(=O)CC(=O)c1ccc(F)cc1: 0.228
O=C[C@H]1CC[C@@H](c2ccc(F)cc2)C1=O: 0.000

C13H8N4OS (±0.013 eV)

O=C/C(=C\c1cncs1)c1cncc2ncncc12: 0.146
O=C/C(=C/c1cncs1)c1cncc2ncncc12: 0.000

C6H11NO2 (±0.018 eV)

CC(C)(C)/C=C/[N+](=O)[O-]: 2.187
C=C[C@H](CN)O/C=C\O: 0.953
C=C[C@H](N)O/C=C/CO: 0.920
COC/N=C/CC(C)=O: 0.403
CC(=O)O/C=C/N(C)C: 0.000